## Geometry and vibrations, calculated (isolated molecules, Å, at the energy minimum)

### COC(CO)(C[Si](C)(C)C)OC, C8H20O3Si

Frequencies (harmonic, cm-1): 30, 68, 89, 105, 123, 129, 144, 158, 164, 169, 178, 187, 200, 212, 226, 231, 268, 294, 299, 358, 388, 427, 470, 524, 622, 646, 678, 686, 696, 707, 715, 782, 787, 810, 862, 864, 886, 912, 1008, 1052, 1098, 1108, 1142, 1180, 1186, 1199, 1210, 1211, 1236, 1277, 1288, 1292, 1301, 1327, 1392, 1430, 1444, 1454, 1456, 1457, 1466, 1468, 1471, 1474, 1477, 1504, 1507, 1517, 1521, 1526, 3024, 3027, 3028, 3028, 3030, 3034, 3043, 3088, 3098, 3100, 3106, 3108, 3109, 3110, 3117, 3120, 3125, 3140, 3141, 3814
Zero-point energy: 725 kJ/mol
Entropy at 298.15 K (vibrations below 60 cm^-1 counted as 60): 547.9 J/(mol K)
Rotational constants (GHz): 1.066, 0.544, 0.514

32
COC(CO)(C[Si](C)(C)C)OC
C -0.4935 -1.6655 -2.7197
O 0.3466 -0.5694 -2.4040
C 0.0837 0.0650 -1.1587
C 1.1867 1.1150 -1.0819
O 2.4630 0.5180 -0.9920
C 0.0959 -0.9089 0.0075
Si 0.0758 -0.2400 1.7735
C -0.3963 -1.6911 2.8556
C 1.7677 0.3556 2.2975
C -1.1806 1.1239 1.9891
O -1.1994 0.6486 -1.1543
C -1.4565 1.5982 -2.1778
H -1.5424 -1.4146 -2.5569
H -0.2393 -2.5476 -2.1310
H -0.3334 -1.8814 -3.7722
H 1.0492 1.7247 -0.1909
H 1.1230 1.7611 -1.9602
H 2.5326 -0.0748 -1.7456
H 0.9760 -1.5498 -0.0872
H -0.7834 -1.5509 -0.0901
H -1.3891 -2.0671 2.6041
H -0.4043 -1.4061 3.9089
H 0.3115 -2.5138 2.7407
H 2.1022 1.2295 1.7400
H 2.5155 -0.4245 2.1503
H 1.7569 0.6158 3.3578
H -2.1708 0.7964 1.6719
H -0.9264 2.0064 1.4018
H -1.2362 1.4198 3.0386
H -1.0119 2.5681 -1.9494
H -2.5360 1.7103 -2.2234
H -1.0869 1.2492 -3.1418

### COC(CO)(OC)C(F)F, C5H10F2O3

Frequencies (harmonic, cm-1): 79, 109, 136, 158, 160, 186, 201, 248, 253, 292, 335, 375, 380, 425, 455, 574, 626, 671, 805, 924, 1026, 1058, 1102, 1119, 1137, 1158, 1178, 1185, 1190, 1203, 1232, 1255, 1331, 1378, 1393, 1422, 1448, 1470, 1479, 1504, 1511, 1513, 1524, 1532, 3033, 3043, 3050, 3106, 3122, 3124, 3128, 3154, 3158, 3852
Zero-point energy: 422 kJ/mol
Entropy at 298.15 K (vibrations below 60 cm^-1 counted as 60): 428.6 J/(mol K)
Rotational constants (GHz): 1.446, 1.394, 0.945

20
COC(CO)(OC)C(F)F
C -0.7000 -1.3804 -1.6973
O -0.7967 -0.0996 -1.0877
C 0.1639 0.1814 -0.1102
C -0.1133 1.6409 0.2719
O 0.4412 2.0250 1.5066
O 0.1313 -0.7128 0.9575
C -1.0548 -0.6567 1.7435
C 1.5832 0.0018 -0.6613
F 2.4787 0.6034 0.1715
F 1.6977 0.6076 -1.8635
H -1.6344 -1.5338 -2.2273
H 0.1220 -1.4160 -2.4136
H -0.5746 -2.1625 -0.9486
H 0.2268 2.2730 -0.5511
H -1.1912 1.7559 0.3550
H 1.3907 1.8974 1.4599
H -0.9998 -1.4971 2.4275
H -1.9398 -0.7564 1.1149
H -1.0973 0.2728 2.3080
H 1.8665 -1.0441 -0.7557

### COC(CO)(OC)OC(C)=O, C6H12O5

Frequencies (harmonic, cm-1): 55, 77, 88, 98, 117, 150, 164, 186, 204, 252, 292, 310, 343, 375, 439, 479, 576, 602, 615, 663, 694, 781, 887, 961, 1031, 1046, 1073, 1086, 1107, 1145, 1159, 1186, 1189, 1210, 1229, 1257, 1287, 1317, 1390, 1414, 1470, 1472, 1480, 1484, 1488, 1500, 1502, 1507, 1523, 1533, 1794, 3030, 3045, 3053, 3068, 3121, 3128, 3130, 3143, 3162, 3164, 3183, 3720
Zero-point energy: 498 kJ/mol
Entropy at 298.15 K (vibrations below 60 cm^-1 counted as 60): 465.8 J/(mol K)
Rotational constants (GHz): 1.395, 1.006, 0.746

23
COC(CO)(OC)OC(C)=O
C -2.1966 1.1897 0.0814
O -0.9389 1.2958 0.7438
C 0.0526 0.4629 0.2667
C 1.2600 0.7120 1.1892
O 2.5068 0.4771 0.6019
O 0.3032 0.6192 -1.0821
C 0.7873 1.9129 -1.4378
O -0.4879 -0.8677 0.3670
C 0.2660 -1.9470 0.1064
C -0.5834 -3.1806 0.0744
O 1.4602 -1.9368 -0.0615
H -2.0756 1.2707 -0.9976
H -2.7935 2.0174 0.4493
H -2.6831 0.2471 0.3223
H 1.2234 1.7628 1.4672
H 1.1001 0.1199 2.0948
H 2.4769 -0.4244 0.2553
H 1.7607 2.0961 -0.9882
H 0.8793 1.9040 -2.5184
H 0.0802 2.6860 -1.1366
H -1.3340 -3.0814 -0.7064
H 0.0418 -4.0456 -0.1138
H -1.1054 -3.2900 1.0226

### COC(CO)(OC)c1ccc(F)cc1, C10H13FO3

Frequencies (harmonic, cm-1): 45, 67, 100, 107, 130, 145, 174, 193, 209, 260, 294, 316, 339, 359, 392, 405, 426, 436, 477, 531, 587, 642, 651, 704, 751, 834, 839, 859, 899, 970, 990, 1018, 1033, 1043, 1087, 1111, 1126, 1132, 1174, 1178, 1188, 1190, 1192, 1227, 1254, 1264, 1318, 1322, 1332, 1367, 1420, 1436, 1472, 1478, 1498, 1505, 1511, 1521, 1533, 1549, 1643, 1657, 3032, 3033, 3047, 3102, 3106, 3129, 3147, 3151, 3191, 3211, 3217, 3227, 3814
Zero-point energy: 576 kJ/mol
Entropy at 298.15 K (vibrations below 60 cm^-1 counted as 60): 488.4 J/(mol K)
Rotational constants (GHz): 1.262, 0.428, 0.397

27
COC(CO)(OC)c1ccc(F)cc1
C -1.0364 2.3050 -0.3408
O -1.6017 1.0051 -0.2544
C -0.7801 0.0549 0.3828
C -1.6397 -1.2142 0.3894
O -1.0346 -2.2693 1.0992
O -0.4005 0.4664 1.6646
C -1.4623 0.5703 2.6009
C 0.5031 -0.1950 -0.3907
C 1.7255 -0.3738 0.2509
C 2.8770 -0.6508 -0.4823
C 2.7791 -0.7454 -1.8565
F 3.8851 -1.0090 -2.5709
C 1.5791 -0.5764 -2.5263
C 0.4403 -0.3043 -1.7809
H -1.7438 2.9046 -0.9049
H -0.0777 2.2868 -0.8613
H -0.8933 2.7382 0.6488
H -1.8478 -1.4811 -0.6490
H -2.5884 -1.0047 0.8769
H -0.1749 -2.4390 0.7050
H -1.7987 -0.4163 2.9195
H -1.0598 1.1049 3.4559
H -2.3005 1.1314 2.1858
H 1.7746 -0.2849 1.3252
H 3.8345 -0.7887 -0.0028
H 1.5494 -0.6568 -3.6025
H -0.5073 -0.1578 -2.2815